**Bonds broken and formed, calculated (gas phase, 298.15 K, bond dissociation enthalpies in kJ/mol, machine-learned potential, ±2 kJ/mol)**

O=C1CCC(O)O1 + [H][H] -> O=C1CCCO1 + O: ΔH -45 kJ/mol
  broken: C-O in O=C1CCC(O)O1 422, H-H in [H][H] 435
  formed: C-H in O=C1CCCO1 406, O-H in O 496

O=C1OC(Br)CC1[N+](=O)[O-] + ClCl -> O=C1OC(Cl)(Br)CC1[N+](=O)[O-] + Cl: ΔH -102 kJ/mol
  broken: C-H in O=C1OC(Br)CC1[N+](=O)[O-] 414, Cl-Cl in ClCl 242
  formed: C-Cl in O=C1OC(Cl)(Br)CC1[N+](=O)[O-] 327, H-Cl in Cl 431

O=C1OC(C(=O)O)CC1F + ClCl -> Cl + O=C(O)C1CC(F)(Cl)C(=O)O1: ΔH -116 kJ/mol
  broken: H-C in O=C1OC(C(=O)O)CC1F 395, Cl-Cl in ClCl 242
  formed: H-Cl in Cl 431, C-Cl in O=C(O)C1CC(F)(Cl)C(=O)O1 322